Distorted molecules: computed positions (Å) and forces (eV/Å, ±0.009); atoms in the order of the SMILES, hydrogens last

O=C(O)CCC(=O)/N=C/Cc1ccccc1

Energy above the relaxed shape: 3.162 eV

Positions:
O1 -1.313 -1.758 0.051
C2 -0.335 -1.886 0.864
O3 0.914 -2.399 0.635
C4 -0.416 -1.405 2.394
C5 -1.879 -1.028 2.698
C6 -2.497 0.190 1.932
O7 -3.541 0.397 1.710
N8 -1.381 1.093 1.459
C9 -1.278 1.285 0.197
C10 -0.290 2.306 -0.407
C11 0.674 1.381 -1.193
C12 0.452 1.169 -2.485
C13 1.411 0.353 -3.222
C14 2.452 -0.324 -2.589
C15 2.616 -0.122 -1.269
C16 1.705 0.725 -0.472
H17 0.819 -2.595 -0.334
H18 -0.181 -2.173 2.978
H19 0.314 -0.652 2.517
H20 -2.620 -1.736 2.592
H21 -1.812 -0.622 3.841
H22 -2.066 0.742 -0.478
H23 -0.760 2.909 -1.062
H24 0.205 2.814 0.447
H25 -0.350 1.788 -3.083
H26 1.191 0.184 -4.304
H27 3.011 -0.924 -3.172
H28 3.428 -0.564 -0.650
H29 1.919 0.873 0.563

Forces:
O1 4.471 -0.968 2.730
C2 -2.610 1.162 0.499
O3 -2.329 0.258 -2.074
C4 -3.049 1.173 -4.926
C5 1.615 4.357 2.833
C6 14.801 -2.418 1.295
O7 -12.625 2.224 -2.099
N8 -0.260 -0.018 -0.094
C9 -2.175 0.093 0.123
C10 1.666 -4.222 2.646
C11 0.241 1.238 4.394
C12 0.642 -0.223 -5.111
C13 -2.468 0.554 -0.425
C14 -2.723 2.166 -0.365
C15 -0.420 1.281 4.994
C16 1.296 -1.280 -3.678
H17 0.792 -0.044 0.814
H18 1.186 -3.353 2.294
H19 0.404 1.119 0.164
H20 -1.055 -2.125 0.084
H21 -0.602 -1.098 -2.418
H22 1.663 0.998 0.655
H23 -1.609 2.253 -1.935
H24 -0.309 -0.143 -0.748
H25 1.585 -1.513 1.314
H26 0.450 0.198 1.018
H27 2.134 -1.924 -1.513
H28 -0.550 0.102 -0.897
H29 -0.160 0.156 0.426

Fc1ccc(COCc2ccccc2)cc1

Energy above the relaxed shape: 0.407 eV

Positions:
F1 4.574 1.901 -1.474
C2 3.365 1.802 -1.003
C3 2.369 2.618 -1.505
C4 1.084 2.521 -1.036
C5 0.755 1.685 0.045
C6 -0.629 1.609 0.577
O7 -1.583 1.396 -0.405
C8 -1.394 0.115 -1.137
C9 -1.491 -1.040 -0.204
C10 -2.583 -1.205 0.649
C11 -2.667 -2.318 1.499
C12 -1.645 -3.290 1.439
C13 -0.572 -3.146 0.629
C14 -0.479 -2.031 -0.212
C15 1.783 0.882 0.530
C16 3.085 0.925 0.057
H17 2.592 3.320 -2.356
H18 0.298 3.181 -1.422
H19 -0.657 0.843 1.335
H20 -0.908 2.534 1.012
H21 -2.184 0.100 -1.873
H22 -0.478 0.134 -1.648
H23 -3.343 -0.461 0.648
H24 -3.527 -2.431 2.145
H25 -1.711 -4.170 2.098
H26 0.207 -3.900 0.609
H27 0.338 -1.897 -0.858
H28 1.617 0.194 1.363
H29 3.908 0.351 0.479

Forces:
F1 1.521 0.039 -0.585
C2 -1.662 -0.456 1.480
C3 0.542 0.937 -1.939
C4 -1.231 0.438 0.905
C5 1.233 -0.078 -0.923
C6 0.520 -0.360 0.011
O7 -0.691 -1.376 -1.716
C8 -1.375 1.452 1.588
C9 0.791 -1.408 0.005
C10 0.378 -0.744 0.393
C11 0.613 0.168 -0.849
C12 -1.803 -0.393 1.832
C13 1.198 0.364 -1.284
C14 -1.580 0.588 0.863
C15 -0.028 -0.619 1.043
C16 0.693 0.748 -1.012
H17 -0.109 -0.857 1.079
H18 0.366 -0.311 -0.035
H19 -0.106 -0.387 0.479
H20 -0.234 0.937 0.588
H21 -0.315 0.111 -0.075
H22 1.417 0.002 -0.611
H23 -0.510 0.445 0.070
H24 0.111 -0.087 0.033
H25 -0.005 0.481 -0.366
H26 -0.079 0.099 0.008
H27 1.010 0.055 -0.693
H28 -0.281 0.237 -0.239
H29 -0.381 -0.024 -0.048